## Reaction energies (calculated, gas phase, 298.15 K, ±3 kJ/mol)

reaction: type, heat of reaction (kJ/mol)
- CCc1ccncc1CN + O[N+](=O)[O-] (nitric acid) -> CCc1ccnc([N+](=O)[O-])c1CN + O (water): nitration of the aromatic ring with nitric acid, -120.5
- CCc1ccncc1CN + ClCl (chlorine) -> CCc1c(Cl)cncc1CN + Cl (hydrogen chloride): chlorination of the aromatic ring, -119.4
- CCc1ccncc1CN + O[N+](=O)[O-] (nitric acid) -> CCc1c(CN)cncc1[N+](=O)[O-] + O (water): nitration of the aromatic ring with nitric acid, -111.4
- CCc1ccncc1CN + ClCl (chlorine) -> NCc1cnccc1CCCl + Cl (hydrogen chloride): chlorination of a saturated carbon, -122.1